Computed positions (Å) and forces (kcal/mol/Å, ±0.2), one bond to hydrogen stretched or pressed. Atoms in the order of the SMILES, hydrogens last

molecule	bond	relaxed length (Å)	length (Å)	force on H, away from its neighbour (kcal/mol/Å)	energy above the relaxed shape (kcal/mol)
CN(/C=C\C(N)=O)C[SiH3]	N6–H16	1.003	1.203	-117.8	14.5
CC(=O)CCC#CCC(=O)O	C8–H19	1.090	1.418	-101.6	22.6
C=C(CO/C=C/CN)C(=O)OC	C7–H20	1.092	1.004	84.6	3.4
C#CCCC(=O)N(C)COc1ccccc1	C8–H24	1.093	1.005	84.1	3.4
C/N=C(/Cc1ccncc1)[Si](C)(C)C	C7–H21	1.082	1.191	-63.6	3.8
CC/C=C\[C@H](C=O)C(=O)O	C1–H13	1.089	1.198	-60.7	3.7

**CN(/C=C\C(N)=O)C[SiH3]**

Positions:
C1 2.487 -0.967 -0.099
N2 1.252 -0.264 0.180
C3 0.934 0.824 -0.552
C4 -0.149 1.653 -0.582
C5 -1.324 1.733 0.284
N6 -2.363 2.446 -0.263
O7 -1.419 1.297 1.427
C8 0.312 -0.988 1.029
Si9 -0.951 -1.985 0.044
H10 2.290 -1.948 -0.539
H11 3.051 -1.114 0.823
H12 3.096 -0.391 -0.788
H13 1.706 1.065 -1.274
H14 -0.105 2.398 -1.363
H15 -3.224 2.422 0.254
H16 -2.437 2.565 -1.458
H17 -0.223 -0.286 1.666
H18 0.892 -1.657 1.666
H19 -0.248 -2.926 -0.858
H20 -1.800 -1.103 -0.776
H21 -1.790 -2.755 0.983

Forces:
C1 -0.3 -0.5 -0.1
N2 0.3 -0.3 0.5
C3 -0.3 0.8 -0.2
C4 1.3 -0.8 0.4
C5 2.1 -1.9 -5.4
N6 -3.5 14.7 -109.3
O7 -1.7 1.4 -0.1
C8 -0.1 0.3 -0.6
Si9 0.1 -0.2 0.2
H10 -0.1 0.0 -0.1
H11 0.1 0.0 0.3
H12 0.3 0.4 -0.4
H13 -0.3 0.0 0.3
H14 -0.1 0.1 -0.3
H15 -3.7 -0.3 -2.6
H16 5.9 -13.7 116.9
H17 0.0 0.2 0.2
H18 0.2 -0.2 0.3
H19 -0.1 0.1 0.0
H20 0.0 0.1 0.1
H21 -0.1 0.0 -0.2

**CC(=O)CCC#CCC(=O)O**

Positions:
C1 2.236 0.799 -0.629
C2 2.168 -0.537 0.048
O3 2.465 -1.570 -0.509
C4 1.684 -0.561 1.491
C5 0.528 -1.553 1.649
C6 -0.638 -1.096 0.893
C7 -1.537 -0.642 0.233
C8 -2.610 -0.084 -0.577
C9 -2.224 1.210 -1.257
O10 -1.165 1.769 -1.189
O11 -3.259 1.677 -1.982
H12 1.225 1.206 -0.699
H13 2.668 0.698 -1.620
H14 2.825 1.493 -0.028
H15 2.523 -0.878 2.112
H16 1.374 0.433 1.810
H17 0.847 -2.527 1.281
H18 0.267 -1.660 2.702
H19 -3.766 0.172 0.203
H20 -2.920 -0.783 -1.357
H21 -2.956 2.495 -2.395

Forces:
C1 0.2 0.5 0.1
C2 -0.2 0.8 0.1
O3 0.2 -0.9 -0.3
C4 -0.5 0.1 -0.1
C5 0.4 0.1 0.2
C6 0.9 -0.5 0.6
C7 -9.0 3.7 -0.9
C8 -61.9 12.7 48.5
C9 -9.7 0.9 5.0
O10 1.9 -0.6 0.3
O11 1.1 0.1 -0.8
H12 0.1 -0.1 0.1
H13 0.0 0.0 0.1
H14 -0.2 -0.1 -0.1
H15 0.2 -0.1 0.2
H16 0.2 -0.1 0.1
H17 -0.1 -0.1 0.0
H18 0.0 0.1 -0.5
H19 82.4 -17.7 -56.7
H20 -5.9 1.3 4.7
H21 0.2 0.0 -0.5

**C=C(CO/C=C/CN)C(=O)OC**

Positions:
C1 -0.415 -1.343 2.849
C2 0.391 -0.907 1.881
C3 -0.083 -0.382 0.559
O4 -1.495 -0.404 0.538
C5 -2.069 0.043 -0.606
C6 -1.464 0.480 -1.714
C7 -2.255 0.948 -2.892
N8 -1.923 2.341 -3.194
C9 1.860 -0.944 2.115
O10 2.401 -1.340 3.116
O11 2.534 -0.471 1.051
C12 3.957 -0.474 1.201
H13 -1.486 -1.335 2.720
H14 0.013 -1.708 3.771
H15 0.315 -0.994 -0.255
H16 0.278 0.638 0.403
H17 -3.147 0.001 -0.528
H18 -0.388 0.540 -1.793
H19 -3.321 0.777 -2.700
H20 -2.011 0.404 -3.700
H21 -2.423 2.657 -4.013
H22 -2.205 2.934 -2.424
H23 4.315 -1.487 1.366
H24 4.247 0.147 2.044
H25 4.349 -0.073 0.274

Forces:
C1 0.1 0.2 -0.5
C2 -0.3 -0.1 0.0
C3 0.0 0.0 0.4
O4 0.0 0.0 -0.3
C5 0.8 -0.1 0.2
C6 -0.4 0.2 2.5
C7 -20.5 42.7 63.1
N8 0.0 1.7 1.8
C9 0.5 -0.2 0.7
O10 -0.3 0.0 -0.1
O11 -0.2 0.1 -0.5
C12 0.1 0.0 0.3
H13 0.0 0.0 0.1
H14 0.0 0.0 0.1
H15 0.0 -0.1 -0.2
H16 0.0 0.0 0.1
H17 -0.4 0.1 0.0
H18 0.2 0.0 0.0
H19 -0.3 0.8 1.5
H20 20.8 -45.6 -68.1
H21 -0.2 0.0 -0.3
H22 0.1 0.3 -0.5
H23 0.0 -0.1 0.0
H24 0.0 0.0 0.0
H25 0.1 0.1 -0.2

**C#CCCC(=O)N(C)COc1ccccc1**

Positions:
C1 2.464 4.582 -1.061
C2 1.881 4.032 -0.161
C3 1.211 3.332 0.933
C4 1.450 1.826 0.871
C5 0.671 1.189 -0.267
O6 -0.262 1.769 -0.798
N7 1.051 -0.074 -0.626
C8 2.171 -0.775 -0.024
C9 0.390 -0.736 -1.723
O10 -0.119 -1.999 -1.350
C11 -1.208 -2.039 -0.516
C12 -1.555 -3.309 -0.059
C13 -2.655 -3.469 0.768
C14 -3.414 -2.365 1.152
C15 -3.055 -1.105 0.694
C16 -1.952 -0.926 -0.140
H17 2.960 5.076 -1.858
H18 0.141 3.529 0.886
H19 1.585 3.715 1.882
H20 2.516 1.623 0.769
H21 1.121 1.359 1.802
H22 2.163 -0.670 1.058
H23 2.064 -1.831 -0.253
H24 3.052 -0.449 -0.380
H25 -0.379 -0.072 -2.105
H26 1.111 -0.968 -2.506
H27 -0.957 -4.155 -0.369
H28 -2.921 -4.458 1.115
H29 -4.271 -2.489 1.797
H30 -3.634 -0.239 0.983
H31 -1.696 0.067 -0.479

Forces:
C1 0.4 0.3 -0.6
C2 -0.2 0.0 0.3
C3 -0.5 -0.4 -0.2
C4 0.1 -0.1 -0.5
C5 0.4 -1.0 0.4
O6 -0.1 0.2 -0.2
N7 -2.9 2.1 -0.9
C8 -67.7 -26.6 30.2
C9 0.3 -0.1 0.0
O10 -0.5 -0.1 0.2
C11 0.2 0.0 -0.1
C12 0.5 -0.5 -0.3
C13 -0.6 0.0 0.3
C14 0.6 -0.1 -0.3
C15 -0.3 0.2 0.2
C16 0.1 -0.8 -0.1
H17 -0.2 -0.1 0.2
H18 0.5 0.0 0.0
H19 0.0 0.2 0.2
H20 -0.1 0.0 0.2
H21 -0.1 0.0 0.0
H22 -1.5 -1.1 0.2
H23 -1.5 -1.1 0.7
H24 73.4 27.9 -30.2
H25 -0.1 0.0 0.1
H26 -0.2 0.0 0.1
H27 -0.2 0.4 0.1
H28 0.1 0.2 -0.1
H29 -0.2 0.0 0.2
H30 -0.1 0.0 0.1
H31 0.1 0.5 0.0

**C/N=C(/Cc1ccncc1)[Si](C)(C)C**

Positions:
C1 0.768 0.085 3.154
N2 -0.137 0.786 2.264
C3 -0.490 0.254 1.153
C4 -1.402 1.111 0.294
C5 -0.676 1.680 -0.901
C6 0.598 2.229 -0.775
C7 1.225 2.753 -1.899
N8 0.681 2.769 -3.120
C9 -0.542 2.247 -3.231
C10 -1.250 1.697 -2.169
Si11 0.023 -1.461 0.457
C12 1.826 -1.445 -0.031
C13 -1.009 -1.799 -1.064
C14 -0.345 -2.813 1.697
H15 0.218 -0.218 4.044
H16 1.541 0.781 3.474
H17 1.250 -0.795 2.722
H18 -2.261 0.534 -0.054
H19 -1.767 1.928 0.919
H20 1.094 2.250 0.185
H21 2.314 3.226 -1.808
H22 -0.977 2.264 -4.223
H23 -2.236 1.284 -2.333
H24 2.107 -2.406 -0.464
H25 2.487 -1.251 0.813
H26 2.006 -0.673 -0.781
H27 -2.075 -1.828 -0.833
H28 -0.735 -2.776 -1.470
H29 -0.848 -1.058 -1.845
H30 -1.352 -2.705 2.101
H31 -0.291 -3.783 1.201
H32 0.351 -2.828 2.535

Forces:
C1 0.1 -0.4 -0.5
N2 -0.1 0.0 -0.2
C3 0.0 0.1 0.4
C4 0.1 0.2 0.2
C5 0.1 0.2 -0.3
C6 1.8 0.7 0.2
C7 52.6 23.7 1.0
N8 3.2 0.8 3.3
C9 -0.2 -0.4 0.1
C10 0.5 0.3 -0.2
Si11 0.0 -0.1 0.0
C12 -0.5 0.8 -0.2
C13 0.2 -0.5 0.0
C14 0.2 0.1 0.4
H15 -0.1 -0.1 0.2
H16 0.2 0.2 0.1
H17 -0.1 0.2 0.1
H18 0.1 0.1 0.0
H19 0.1 -0.2 -0.1
H20 0.1 0.0 0.4
H21 -58.1 -25.4 -4.5
H22 0.1 0.1 0.1
H23 -0.4 -0.2 0.0
H24 0.1 -0.5 -0.2
H25 0.2 0.0 0.3
H26 0.0 -0.2 0.1
H27 -0.1 0.0 0.0
H28 -0.1 0.3 0.1
H29 0.0 0.1 -0.1
H30 0.0 0.0 0.0
H31 0.1 -0.3 -0.2
H32 -0.2 0.1 -0.1

**CC/C=C\[C@H](C=O)C(=O)O**

Positions:
C1 0.190 1.776 -2.192
C2 0.996 1.368 -0.959
C3 1.203 -0.113 -0.905
C4 0.579 -0.973 -0.098
C5 -0.445 -0.565 0.937
C6 0.313 -0.214 2.213
O7 0.391 0.908 2.641
C8 -1.366 -1.720 1.236
O9 -0.990 -2.827 1.525
O10 -2.661 -1.371 1.177
H11 0.102 2.860 -2.261
H12 0.665 1.415 -3.104
H13 -0.913 1.311 -2.146
H14 1.974 1.855 -0.990
H15 0.505 1.724 -0.054
H16 1.910 -0.525 -1.617
H17 0.809 -2.030 -0.137
H18 -1.017 0.307 0.634
H19 0.822 -1.064 2.699
H20 -3.168 -2.163 1.403

Forces:
C1 -49.3 -21.0 3.0
C2 -1.9 -0.4 -0.1
C3 0.4 0.1 -0.1
C4 -0.4 -1.1 0.3
C5 -0.3 0.1 0.2
C6 0.2 0.0 0.2
O7 0.0 -0.2 -0.1
C8 0.7 -0.4 -0.4
O9 -0.3 0.4 0.1
O10 -0.3 -0.5 0.3
H11 -2.1 -1.2 0.4
H12 -2.1 -0.9 0.2
H13 55.9 23.6 -2.9
H14 -0.5 0.0 -0.5
H15 0.1 0.1 0.0
H16 0.0 0.0 -0.2
H17 0.0 0.5 -0.1
H18 0.1 0.0 0.0
H19 -0.1 0.3 -0.2
H20 0.1 0.5 -0.1